# Calculated enthalpies of isomers of C9H11F (gas phase, 298.15 K, machine-learned potential, ±0.02 eV)

{"isomer": "Cc1ccccc1CCF", "enthalpy_above_the_lowest_of_these_ev": 0.000}
{"isomer": "C=CC/C=C/C=C/C=C\\F", "enthalpy_above_the_lowest_of_these_ev": 2.221}